Geometry and vibrations, computed (gas phase, Å, at the energy minimum)

**CCc1nnnc2c1CN2, C6H8N4**

Frequencies (harmonic, cm-1): 42, 111, 202, 229, 241, 282, 297, 492, 495, 510, 547, 645, 673, 730, 784, 800, 862, 908, 953, 982, 1010, 1043, 1090, 1120, 1129, 1174, 1216, 1243, 1272, 1312, 1316, 1364, 1413, 1446, 1488, 1490, 1506, 1516, 1640, 1704, 3046, 3056, 3082, 3102, 3126, 3138, 3147, 3594
Zero-point energy: 89.4 kcal/mol
Entropy at 298.15 K (vibrations below 60 cm^-1 counted as 60): 383.1 J/(mol K)
Rotational constants (GHz): 2.301, 1.193, 0.841

18
C6H8N4
C 0.345 0.260 -0.730
H -0.086 1.921 -2.104
H -1.435 1.184 1.089
C -1.610 -0.775 1.997
H -2.371 -0.486 2.719
H -0.326 0.899 2.431
H -2.106 -1.235 1.143
N 2.488 -0.855 -0.894
H 1.627 0.585 -3.337
C -0.152 0.836 -2.045
N 1.353 -0.633 1.151
H -1.110 0.483 -2.416
H -0.960 -1.517 2.455
C -0.793 0.440 1.561
C 0.286 0.046 0.607
N 1.017 0.124 -2.679
N 2.377 -1.036 0.457
C 1.456 -0.242 -1.405

**C#Cc1c(CO[C@H]2CCC[C@H](OC)C2)ccc2cc(C#N)ccc12, C21H21NO2**

Frequencies (harmonic, cm-1): 6, 23, 32, 60, 65, 83, 103, 113, 132, 134, 164, 169, 196, 234, 236, 262, 288, 299, 319, 357, 370, 378, 384, 409, 440, 441, 447, 468, 491, 505, 526, 538, 546, 568, 588, 612, 626, 654, 665, 681, 711, 724, 785, 799, 803, 832, 835, 849, 873, 895, 918, 922, 927, 948, 957, 974, 990, 993, 1026, 1049, 1052, 1074, 1082, 1120, 1130, 1135, 1162, 1172, 1174, 1177, 1183, 1189, 1223, 1231, 1246, 1254, 1269, 1290, 1292, 1304, 1329, 1347, 1363, 1371, 1376, 1387, 1389, 1391, 1400, 1412, 1420, 1424, 1438, 1478, 1481, 1488, 1497, 1505, 1506, 1510, 1511, 1522, 1536, 1615, 1637, 1669, 2156, 2280, 2979, 2995, 3006, 3030, 3035, 3041, 3048, 3052, 3062, 3086, 3088, 3092, 3099, 3100, 3133, 3181, 3194, 3199, 3200, 3214, 3456
Zero-point energy: 232.9 kcal/mol
Entropy at 298.15 K (vibrations below 60 cm^-1 counted as 60): 636.2 J/(mol K)
Rotational constants (GHz): 0.424, 0.130, 0.128

45
C21H21NO2
C -0.047 -0.478 2.190
H 0.005 -1.327 4.139
H -1.461 1.090 1.684
O 1.053 0.365 2.531
H -1.973 0.457 -0.350
C 2.285 -0.298 -6.035
H -2.943 -0.773 -1.177
H 3.013 -0.397 0.955
H 1.001 -2.173 2.962
C 1.258 1.107 -2.172
H 0.473 1.573 -5.454
C 2.574 -0.356 -3.617
H -0.125 2.396 -3.209
H 3.628 -1.203 -1.299
H -1.475 0.595 3.371
H -1.056 -3.490 3.539
H -3.706 0.305 0.011
C 2.877 -0.434 -1.173
C 0.957 1.174 -4.575
C -2.460 -1.950 2.983
C 0.626 1.629 -3.326
H -3.277 -2.631 2.743
H -2.599 -1.615 4.014
H 2.098 2.006 2.067
H 0.059 -0.812 1.151
C -2.544 -0.738 2.072
H -1.669 4.175 -0.503
C 2.243 0.100 -2.323
C 1.943 0.170 -4.723
C 2.543 0.017 0.073
C -0.927 3.422 -0.601
H -1.027 -3.059 1.837
C 1.563 1.022 0.250
C 0.038 -1.683 3.106
C -0.074 2.572 -0.704
H 0.389 2.134 1.659
C -1.113 -2.651 2.845
H 3.326 -1.123 -3.735
N 2.555 -0.669 -7.098
C 1.246 1.460 1.659
H -3.494 -0.212 2.236
C -2.796 -0.252 -0.235
O -2.526 -1.233 0.740
C 0.927 1.560 -0.854
C -1.388 0.226 2.346

**COc1cccc2cc(C=O)[nH]c12, C10H9NO2**

Frequencies (harmonic, cm-1): 82, 89, 118, 182, 195, 222, 252, 308, 334, 344, 408, 488, 510, 561, 568, 594, 635, 652, 700, 743, 779, 790, 826, 873, 882, 966, 1001, 1006, 1017, 1076, 1129, 1158, 1184, 1197, 1219, 1229, 1295, 1344, 1362, 1388, 1422, 1465, 1469, 1485, 1504, 1518, 1541, 1583, 1630, 1677, 1725, 2975, 3027, 3098, 3163, 3189, 3206, 3219, 3248, 3666
Zero-point energy: 108.0 kcal/mol
Entropy at 298.15 K (vibrations below 60 cm^-1 counted as 60): 427.4 J/(mol K)
Rotational constants (GHz): 1.374, 0.593, 0.415

22
C10H9NO2
H 2.004 -2.387 -1.594
H -3.029 2.595 1.301
O -1.709 -2.208 -3.416
H -1.959 1.927 2.554
H -1.364 3.198 1.457
C 1.211 -1.726 -1.286
H 2.563 0.889 2.395
C 0.572 1.192 1.644
H 0.356 1.949 2.382
C 1.232 -0.782 -0.218
N -0.783 -0.694 -1.222
C -0.034 -1.642 -1.872
H 3.171 -0.855 0.759
C -0.582 -2.380 -2.994
C 1.848 0.576 1.648
O -1.636 1.331 0.596
H 0.096 -3.120 -3.448
H -1.728 -0.454 -1.462
C -0.033 -0.163 -0.215
C -2.007 2.321 1.538
C -0.380 0.829 0.714
C 2.192 -0.397 0.740

**CC(C)C[C@H](N)c1ccco1, C9H15NO**

Frequencies (harmonic, cm-1): 41, 54, 91, 107, 172, 217, 239, 257, 270, 297, 337, 411, 413, 443, 523, 609, 670, 742, 755, 820, 842, 865, 877, 899, 919, 931, 960, 969, 982, 995, 1031, 1083, 1105, 1138, 1172, 1175, 1205, 1221, 1226, 1256, 1299, 1315, 1353, 1383, 1396, 1406, 1412, 1420, 1432, 1484, 1496, 1501, 1511, 1520, 1549, 1631, 1661, 3009, 3023, 3025, 3043, 3052, 3066, 3094, 3101, 3108, 3118, 3259, 3270, 3292, 3481, 3571
Zero-point energy: 143.8 kcal/mol
Entropy at 298.15 K (vibrations below 60 cm^-1 counted as 60): 444.9 J/(mol K)
Rotational constants (GHz): 2.577, 0.544, 0.494

26
C9H15NO
H 4.421 1.439 1.786
C -0.458 -0.268 -0.527
H 2.223 -0.157 -1.574
C 3.841 0.606 -0.202
H -2.263 -0.552 -2.541
C 1.694 0.513 0.424
H -1.853 -2.218 0.840
H 0.002 -1.249 -0.676
C -2.342 -1.241 0.851
H -3.418 -1.408 0.890
C 0.220 0.414 0.654
H -0.249 0.316 -1.430
C 3.719 1.063 1.065
H -2.107 -2.120 -1.748
H 4.753 0.533 -0.767
C -2.519 -1.114 -1.642
O 2.420 1.014 1.468
C -1.969 -0.441 -0.390
H 0.069 -0.192 1.551
C 2.518 0.247 -0.622
H -2.055 -0.723 1.765
H -3.604 -1.201 -1.595
N -0.411 1.711 0.916
H -2.415 0.552 -0.300
H 0.058 2.164 1.691
H -0.275 2.313 0.112